Computed effects of one substituent (gas phase)

Length of the C#C bond

{"substituent": "hydroxy", "molecule": "OCC#CBr", "length_of_the_c_c_bond_angstrom": 1.206}
{"substituent": "acetamido", "molecule": "CC(=O)NCC#CBr", "length_of_the_c_c_bond_angstrom": 1.205}
{"substituent": "ethyl", "molecule": "CCCC#CBr", "length_of_the_c_c_bond_angstrom": 1.206}
{"substituent": "propargyl", "molecule": "C#CCCC#CBr", "length_of_the_c_c_bond_angstrom": 1.206}
{"substituent": "H", "molecule": "CC#CBr", "length_of_the_c_c_bond_angstrom": 1.205}
{"substituent": "isopropenyl", "molecule": "C=C(C)CC#CBr", "length_of_the_c_c_bond_angstrom": 1.206}

Length of the C=O bond

{"substituent": "methylsulfonyl", "molecule": "CS(=O)(=O)CC(=C=O)c1ccc(N)cc1", "length_of_the_c_o_bond_angstrom": 1.159}
{"substituent": "carbamoyl", "molecule": "NC(=O)CC(=C=O)c1ccc(N)cc1", "length_of_the_c_o_bond_angstrom": 1.163}
{"substituent": "H", "molecule": "CC(=C=O)c1ccc(N)cc1", "length_of_the_c_o_bond_angstrom": 1.166}
{"substituent": "4-pyridyl", "molecule": "Nc1ccc(C(=C=O)Cc2ccncc2)cc1", "length_of_the_c_o_bond_angstrom": 1.164}
{"substituent": "phenoxy", "molecule": "Nc1ccc(C(=C=O)COc2ccccc2)cc1", "length_of_the_c_o_bond_angstrom": 1.163}
{"substituent": "methoxymethyl", "molecule": "COCCC(=C=O)c1ccc(N)cc1", "length_of_the_c_o_bond_angstrom": 1.165}